## Computed proton affinities (gas phase, 298.15 K, ±2 kJ/mol)

### C#CCNC(=O)C(N)N

ion formed: atom | proton affinity (kJ/mol)
C#CCNC(=O)C(N)[NH3+]: N | 924.7
C#CCNC(=[OH+])C(N)N: O | 919.7

### CCCC=Cc1cccc(C(N)=O)c1

CCCC=Cc1cccc(C(N)=[OH+])c1: O | 902.2

### O=C(O)c1cccc(NCCO)c1

O=C(O)c1cccc([NH2+]CCO)c1: N | 923.9
OCCNc1cccc(C(O)=[OH+])c1: O | 865.7

### CC(=O)Oc1cc(C)nc(Cl)n1

CC(=O)Oc1cc(C)[nH+]c(Cl)n1: N | 907.2
CC(=O)Oc1cc(C)nc(Cl)[nH+]1: N | 906.0